Tautomers (calculated, gas phase, 298.15 K, ±0.3 kcal/mol)

tautomer A	tautomer B	ΔH (A to B) (kcal/mol)	ΔG (A to B) (kcal/mol)
CSCCC(C)C(C)=O	CSCCC(C)=C(C)O	12.9	11.4
CSCCC(C)C(C)=O	C=C(O)C(C)CCSC	12.6	12.3
N=CC=CO	N=CCC=O	4.9	3.3
N=CC=CO	NC=CC=O	-5.9	-6.5
C=CCC(=O)CN	C=CC=C(O)CN	3.5	4.8
C=CCC(=O)CN	CC=CC(=O)CN	-4.4	-4.5
C=CCC(=O)CN	CC=CC(O)C=N	5.3	6.1
C=CCC(=O)CN	C=CCC(O)C=N	6.8	7.9